Reaction thermochemistry (computed, isolated molecules, 298.15 K, from a machine-learned potential, ±0.03 eV)

reaction: heat of reaction (eV), ΔG (eV)
C1NCC2OCOC2O1 + chlorine (ClCl) → ClC1OC2CNCOC2O1 + hydrogen chloride (Cl): -1.708, -1.685
C1NCC2OCOC2O1 + chlorine (ClCl) → ClC12CNCOC1OCO2 + hydrogen chloride (Cl): -1.597, -1.568
Sc1ccc2cccc(Br)c2c1 + nitric acid (O[N+](=O)[O-]) → O=[N+]([O-])c1cc(Br)c2cc(S)ccc2c1 + water (O): -1.282, -1.216
Sc1ccc2cccc(Br)c2c1 + chlorine (ClCl) → Sc1ccc2cc(Cl)cc(Br)c2c1 + hydrogen chloride (Cl): -1.243, -1.222
CCc1noc(Cl)n1 + chlorine (ClCl) → ClCCc1noc(Cl)n1 + hydrogen chloride (Cl): -1.188, -1.157
O=C(O)N([SiH3])c1ccncc1 + methylamine (CN) → CNC(=O)N([SiH3])c1ccncc1 + water (O): -0.333, -0.309
O=C(O)N([SiH3])c1ccncc1 + chlorine (ClCl) → O=C(O)N([SiH3])c1ccncc1Cl + hydrogen chloride (Cl): -1.216, -1.178
FC(F)(F)c1ccc(C2CC2S)cc1 + chlorine (ClCl) → FC(F)(F)c1ccc(C2CC2S)cc1Cl + hydrogen chloride (Cl): -1.135, -1.100
FC(F)(F)c1ccc(C2CC2S)cc1 + chlorine (ClCl) → FC(F)(F)c1ccc(C2(Cl)CC2S)cc1 + hydrogen chloride (Cl): -1.206, -1.161
NC(=O)C1CC(C=O)CCC1=O + hydrogen cyanide (C#N) → N#CC1(O)CCC(C=O)CC1C(N)=O: -0.608, -0.091
NC(=O)C1CC(C=O)CCC1=O + methane (C) → formaldehyde (C=O) + CC1CCC(=O)C(C(N)=O)C1: 0.425, 0.396
COC1CCC(N(C)C)O1 + chlorine (ClCl) → CN(C)C1CCC(OCCl)O1 + hydrogen chloride (Cl): -1.406, -1.371
COC1CCC(N(C)C)O1 + chlorine (ClCl) → COC1OC(N(C)C)CC1Cl + hydrogen chloride (Cl): -1.194, -1.169